Computed conformers (gas phase, atoms numbered as in the SMILES, hydrogens last, from a machine-learned potential, ±0.004 eV)

NS(=O)(=O)[C@H](CO)[C@]1(NCc2c[nH]cn2)CNCC[C@H](Cl)C1

conformer: shape, energy above the lowest (eV)
1: H23-N1-S2-O3 123°; N1-S2-C5-C6 -47°; S2-C5-C6-O7 -179°; C5-C6-O7-H28 -59°; S2-C5-C8-N9 -159°; hydrogen bond O7-H···N15 1.93 Å; hydrogen bond N9-H···O7 2.15 Å, 0.000
2: H23-N1-S2-O3 -123°; N1-S2-C5-C6 -64°; S2-C5-C6-O7 -91°; C5-C6-O7-H28 -117°; S2-C5-C8-N9 159°; hydrogen bond O7-H···N15 2.04 Å; hydrogen bond N9-H···O7 2.21 Å, 0.074
3: H23-N1-S2-O3 -167°; N1-S2-C5-C6 168°; S2-C5-C6-O7 71°; C5-C6-O7-H28 -51°; S2-C5-C8-N9 -66°; hydrogen bond N1-H···N15 2.07 Å; hydrogen bond O7-H···O4 2.06 Å, 0.116
4: H23-N1-S2-O3 -113°; N1-S2-C5-C6 -57°; S2-C5-C6-O7 89°; C5-C6-O7-H28 -61°; S2-C5-C8-N9 -56°, 0.148
5: H23-N1-S2-O3 1°; N1-S2-C5-C6 -151°; S2-C5-C6-O7 173°; C5-C6-O7-H28 7°; S2-C5-C8-N9 -163°; hydrogen bond O7-H···N9 1.85 Å; hydrogen bond N17-H···N15 2.15 Å, 0.313

NS(=O)(=O)[C@H](CO)[C@@]1(NCc2c[nH]cn2)CNCC[C@@H](Cl)C1

1: H23-N1-S2-O3 -105°; N1-S2-C5-C6 -153°; S2-C5-C6-O7 170°; C5-C6-O7-H28 -160°; S2-C5-C8-N9 -39°; hydrogen bond N1-H···N15 2.01 Å; hydrogen bond N17-H···O7 2.13 Å, 0.000
2: H23-N1-S2-O3 7°; N1-S2-C5-C6 158°; S2-C5-C6-O7 -80°; C5-C6-O7-H28 68°; S2-C5-C8-N9 -71°; hydrogen bond O7-H···O4 2.08 Å, 0.076
3: H23-N1-S2-O3 -167°; N1-S2-C5-C6 -23°; S2-C5-C6-O7 -56°; C5-C6-O7-H28 -67°; S2-C5-C8-N9 -51°; hydrogen bond O7-H···N17 1.86 Å, 0.138
4: H23-N1-S2-O3 141°; N1-S2-C5-C6 -154°; S2-C5-C6-O7 82°; C5-C6-O7-H28 -67°; S2-C5-C8-N9 77°; hydrogen bond O7-H···O3 2.07 Å; hydrogen bond N9-H···O4 2.26 Å, 0.180
5: H23-N1-S2-O3 -36°; N1-S2-C5-C6 74°; S2-C5-C6-O7 173°; C5-C6-O7-H28 -169°; S2-C5-C8-N9 -151°; hydrogen bond N1-H···N17 2.07 Å; hydrogen bond N9-H···O7 1.99 Å, 0.204

CC(=O)N[C@H]1CCCC[C@@H]1CC[C@@H]1CCCS1

1: C1-C2-N4-C5 175°; C2-N4-C5-C6 121°; C9-C10-C11-C12 -66°; C10-C11-C12-C13 -170°; C11-C12-C13-C14 177°; N4 on C5 equatorial; C11 on C10 equatorial, 0.000
2: C1-C2-N4-C5 179°; C2-N4-C5-C6 84°; C9-C10-C11-C12 78°; C10-C11-C12-C13 58°; C11-C12-C13-C14 169°; N4 on C5 equatorial; C11 on C10 equatorial, 0.063
3: C1-C2-N4-C5 -180°; C2-N4-C5-C6 134°; C9-C10-C11-C12 67°; C10-C11-C12-C13 177°; C11-C12-C13-C14 -74°; N4 on C5 equatorial; C11 on C10 equatorial, 0.151
4: C1-C2-N4-C5 -177°; C2-N4-C5-C6 136°; C9-C10-C11-C12 148°; C10-C11-C12-C13 177°; C11-C12-C13-C14 -178°; N4 on C5 equatorial; C11 on C10 equatorial, 0.152
5: C1-C2-N4-C5 -177°; C2-N4-C5-C6 84°; C9-C10-C11-C12 67°; C10-C11-C12-C13 176°; C11-C12-C13-C14 -179°; N4 on C5 equatorial; C11 on C10 equatorial, 0.153

C=CCSCSC

1: C1-C2-C3-S4 -111°; C2-C3-S4-C5 62°; C3-S4-C5-S6 68°; S4-C5-S6-C7 -166°, 0.000
2: C1-C2-C3-S4 -116°; C2-C3-S4-C5 67°; C3-S4-C5-S6 -161°; S4-C5-S6-C7 72°, 0.033
3: C1-C2-C3-S4 113°; C2-C3-S4-C5 -66°; C3-S4-C5-S6 -173°; S4-C5-S6-C7 72°, 0.040
4: C1-C2-C3-S4 122°; C2-C3-S4-C5 -56°; C3-S4-C5-S6 90°; S4-C5-S6-C7 67°, 0.046
5: C1-C2-C3-S4 -2°; C2-C3-S4-C5 -178°; C3-S4-C5-S6 65°; S4-C5-S6-C7 64°, 0.056

17
C=CCSCSC conformer 1, 0.000 eV
C -1.44 0.44 1.57
C -1.81 1.02 0.43
C -1.84 0.29 -0.87
S -0.56 0.88 -2.01
C 0.90 0.45 -1.07
S 1.11 -1.35 -0.96
C 2.35 -1.39 0.35
H -1.40 1.00 2.50
H -1.16 -0.61 1.60
H -2.06 2.07 0.41
H -2.77 0.48 -1.41
H -1.72 -0.78 -0.73
H 0.83 0.86 -0.06
H 1.75 0.90 -1.58
H 1.97 -0.94 1.26
H 2.58 -2.44 0.53
H 3.26 -0.88 0.04

17
C=CCSCSC conformer 2, 0.033 eV
C -0.74 2.02 -1.27
C -0.49 1.81 0.02
C 0.88 1.66 0.58
S 1.16 0.01 1.29
C 1.10 -0.98 -0.23
S 0.79 -2.71 0.13
C -0.94 -2.60 0.62
H 0.07 2.12 -1.99
H -1.75 2.10 -1.65
H -1.31 1.70 0.72
H 1.04 2.34 1.42
H 1.65 1.87 -0.17
H 0.32 -0.59 -0.88
H 2.06 -0.94 -0.75
H -1.05 -1.92 1.45
H -1.24 -3.60 0.92
H -1.55 -2.28 -0.23

17
C=CCSCSC conformer 3, 0.040 eV
C -2.08 -2.07 -0.21
C -1.90 -1.23 0.80
C -0.57 -0.93 1.41
S -0.06 0.79 1.12
C 0.14 0.72 -0.68
S 0.85 2.23 -1.32
C 2.53 2.06 -0.70
H -1.25 -2.61 -0.64
H -3.06 -2.25 -0.63
H -2.75 -0.69 1.21
H 0.19 -1.60 1.03
H -0.61 -1.02 2.50
H 0.78 -0.13 -0.94
H -0.83 0.59 -1.16
H 2.55 2.01 0.38
H 3.07 2.94 -1.03
H 3.00 1.18 -1.13

17
C=CCSCSC conformer 4, 0.046 eV
C 0.67 0.95 2.41
C 0.41 -0.22 1.83
C -0.97 -0.71 1.55
S -1.27 -1.06 -0.21
C -0.83 0.53 -0.94
S 0.89 0.73 -1.44
C 0.91 -0.47 -2.78
H -0.13 1.62 2.70
H 1.68 1.28 2.60
H 1.23 -0.87 1.53
H -1.71 0.01 1.90
H -1.16 -1.66 2.04
H -1.47 0.66 -1.81
H -1.05 1.32 -0.23
H 0.65 -1.45 -2.40
H 0.22 -0.18 -3.58
H 1.92 -0.49 -3.18

CS(=O)(=O)c1ccc(C2CC2)[nH]1

1: C1-S2-C5-C6 -84°; C7-C8-C9-C10 -42°, 0.000
2: C1-S2-C5-C6 -82°; C7-C8-C9-C10 100°, 0.002
3: C1-S2-C5-C6 -81°; C7-C8-C9-C10 39°, 0.017

C=C(C)/C(CCOC)=N/C

1: C1-C2-C4-C5 4°; C2-C4-C5-C6 79°; C4-C5-C6-O7 66°; C5-C6-O7-C8 -175°, 0.000
2: C1-C2-C4-C5 0°; C2-C4-C5-C6 -84°; C4-C5-C6-O7 179°; C5-C6-O7-C8 179°, 0.002
3: C1-C2-C4-C5 0°; C2-C4-C5-C6 -84°; C4-C5-C6-O7 -180°; C5-C6-O7-C8 78°, 0.048
4: C1-C2-C4-C5 0°; C2-C4-C5-C6 -84°; C4-C5-C6-O7 -177°; C5-C6-O7-C8 -76°, 0.049
5: C1-C2-C4-C5 -5°; C2-C4-C5-C6 -78°; C4-C5-C6-O7 -64°; C5-C6-O7-C8 100°, 0.055